**Conformers of CN(C)c1cnc(C#Cc2nnsn2)c(C#N)c1NO, calculated (isolated molecules, atoms numbered as in the SMILES, hydrogens last, from a machine-learned potential, ±0.1 kcal/mol)**

conformer	shape	energy above the lowest (kcal/mol)
1	C1-N2-C4-C5 -107°; C15-C18-N19-O20 -41°; C18-N19-O20-H29 110°	0.00
2	C1-N2-C4-C5 107°; C15-C18-N19-O20 41°; C18-N19-O20-H29 -110°	0.01
3	C1-N2-C4-C5 -21°; C15-C18-N19-O20 135°; C18-N19-O20-H29 52°	1.54
4	C1-N2-C4-C5 26°; C15-C18-N19-O20 57°; C18-N19-O20-H29 -109°	1.59
5	C1-N2-C4-C5 106°; C15-C18-N19-O20 136°; C18-N19-O20-H29 52°	1.67